**Tautomeric equilibria, computed (isolated molecules, 298.15 K, machine-learned potential, ±1.5 kJ/mol)**

tautomer A	tautomer B	ΔH (A to B) (kJ/mol)	ΔG (A to B) (kJ/mol)	B at equilibrium (%)
CSCC(=O)C=CO	CSCC(=O)CC=O	17.0	12.5	<1
CSCC(O)=CC=O	CSCC(=O)CC=O	10.5	5.1	11
CSC=C(O)C=CO	CSCC(=O)CC=O	-48.4	-51.8	>99
CSC=C(O)CC=O	CSCC(=O)CC=O	-26.6	-26.2	>99
CC1=CCC(=S)C=C1	Cc1ccc(S)cc1	-100.6	-104.4	>99
OC(O)=C1CCN=N1	O=C(O)C1=NNCC1	-84.9	-82.6	>99
O=C(O)C1CCN=N1	O=C(O)C1=NNCC1	-21.8	-19.6	>99
CCOC(=S)C=C(N)O	CCOC(=S)CC(N)=O	-19.3	-22.6	>99
CCOC(S)=CC(=N)O	CCOC(=S)CC(N)=O	-100.0	-98.7	>99
CCOC(=S)CC(=N)O	CCOC(=S)CC(N)=O	-52.2	-52.7	>99
C#CC=C(N)S	C#CCC(N)=S	-35.7	-35.0	>99
C#CCC(=N)S	C#CCC(N)=S	-39.8	-38.6	>99
O=Cc1cnc(=S)[nH]c1	O=Cc1cnc(S)nc1	-24.9	-25.5	>99
O=CC1C=NC(=S)N=C1	O=Cc1cnc(S)nc1	-140.4	-139.2	>99
OC=C1C=NC(=S)N=C1	O=Cc1cnc(S)nc1	-122.5	-122.9	>99
N#Cc1csc(=S)[nH]1	N#Cc1csc(S)n1	1.7	0.0	50
C=C(C)C=C(O)CO	C=C(C)CC(=O)CO	-37.4	-39.7	>99
C=C(C)CC(O)=CO	C=C(C)CC(=O)CO	-33.7	-34.9	>99
CC(C)=CC(O)C=O	C=C(C)CC(=O)CO	-14.0	-13.5	>99
CC(C)=CC(=O)CO	C=C(C)CC(=O)CO	15.3	16.4	<1